# Interaction energies, computed (gas phase, molecules kept rigid in the shapes that they have in contact, zero with the same shapes far apart, from a machine-learned potential, ±0.4 kJ/mol)

## CC(=O)CP and COC (dimethyl ether), C···O

distance (Å): interaction energy (kJ/mol)
2.55: -11
2.75: -22
2.95: -24
3.15: -23
3.35: -20
3.65: -16
3.95: -12
4.45: -7
4.95: -5
5.95: -2
6.95: -1
8.95: 0

## OC1=C[C@@H]1CF and Fc1ccccc1 (fluorobenzene), C···C

2.95: -10
3.15: -21
3.35: -24
3.55: -23
3.75: -20
4.05: -15
4.35: -11
4.85: -7
5.35: -4
6.35: -2
7.35: -1
9.35: 0

## CC#N (acetonitrile) and CS(C)(=O)=O (dimethyl sulfone), C···S

3.35: -18
3.55: -30
3.75: -33
3.95: -32
4.15: -28
4.45: -23
4.75: -18
5.25: -12
5.75: -9
6.75: -5
7.75: -3
9.75: -1

## C=CNC(N)=S and F (hydrogen fluoride), S···H

1.68: -22
1.88: -48
2.08: -54
2.28: -51
2.48: -44
2.78: -33
3.08: -23
3.58: -13
4.08: -7
5.08: -3
6.08: -1
8.08: 0